## Calculated conformers (isolated molecules, atoms numbered as in the SMILES, hydrogens last, machine-learned potential, ±0.004 eV)

### C[C@H]1C[C@H](CNC2(S(=O)(=O)c3ccccc3)CC2)[C@@H]2CCN[C@@H]21

| conformer | shape | energy above the lowest (eV) |
| --- | --- | --- |
| 1 | C3-C4-C5-N6 63°; C4-C5-N6-C7 176°; C5-N6-C7-S8 67°; N6-C7-S8-O9 -56°; C7-S8-C11-C12 -91° | 0.000 |
| 2 | C3-C4-C5-N6 171°; C4-C5-N6-C7 -173°; C5-N6-C7-S8 -79°; N6-C7-S8-O9 -178°; C7-S8-C11-C12 -111° | 0.013 |
| 3 | C3-C4-C5-N6 57°; C4-C5-N6-C7 -170°; C5-N6-C7-S8 -68°; N6-C7-S8-O9 55°; C7-S8-C11-C12 91° | 0.067 |
| 4 | C3-C4-C5-N6 175°; C4-C5-N6-C7 -175°; C5-N6-C7-S8 -81°; N6-C7-S8-O9 -178°; C7-S8-C11-C12 70° | 0.069 |
| 5 | C3-C4-C5-N6 67°; C4-C5-N6-C7 59°; C5-N6-C7-S8 62°; N6-C7-S8-O9 168°; C7-S8-C11-C12 106° | 0.071 |

### C[C@H]1C[C@H](CO)CC[C@H](C(F)(F)F)N1

| conformer | shape | energy above the lowest (eV) |
| --- | --- | --- |
| 1 | C3-C4-C5-O6 -81°; C4-C5-O6-H24 34°; C8-C9-C10-F11 -58°; hydrogen bond O6-H···N14 1.86 Å | 0.000 |
| 2 | C3-C4-C5-O6 180°; C4-C5-O6-H24 -179°; C8-C9-C10-F11 171° | 0.054 |
| 3 | C3-C4-C5-O6 62°; C4-C5-O6-H24 64°; C8-C9-C10-F11 51° | 0.073 |
| 4 | C3-C4-C5-O6 177°; C4-C5-O6-H24 75°; C8-C9-C10-F11 171° | 0.083 |
| 5 | C3-C4-C5-O6 -55°; C4-C5-O6-H24 177°; C8-C9-C10-F11 171° | 0.113 |

### C[C@H]1C[C@H](CO)CC[C@@H](C(F)(F)F)N1

| conformer | shape | energy above the lowest (eV) |
| --- | --- | --- |
| 1 | C3-C4-C5-O6 176°; C4-C5-O6-H24 178°; C8-C9-C10-F11 63° | 0.000 |
| 2 | C3-C4-C5-O6 63°; C4-C5-O6-H24 -177°; C8-C9-C10-F11 -57° | 0.001 |
| 3 | C3-C4-C5-O6 60°; C4-C5-O6-H24 68°; C8-C9-C10-F11 63° | 0.008 |
| 4 | C3-C4-C5-O6 169°; C4-C5-O6-H24 177°; C8-C9-C10-F11 70° | 0.039 |
| 5 | C3-C4-C5-O6 173°; C4-C5-O6-H24 -69°; C8-C9-C10-F11 -50° | 0.044 |